Conformers of CC#C[C@@H]1C(=O)NC(=O)[C@H]1CC, computed (gas phase, atoms numbered as in the SMILES, hydrogens last, ±0.1 kcal/mol):

conformer: shape; ΔE (kcal/mol)
1: C8-C10-C11-C12 -176°; 0.00
2: C8-C10-C11-C12 57°; 0.32
3: C8-C10-C11-C12 -68°; 1.14